Relaxed molecules: calculated positions (Å); atoms in the order of the SMILES, hydrogens last

16
C5H10O
C -1.714 -0.844 0.873
C -0.976 -1.207 -0.376
C 0.306 -0.965 -0.664
C 1.311 -0.267 0.201
O 1.834 0.895 -0.424
C 0.885 1.936 -0.484
H -2.047 -1.742 1.395
H -1.115 -0.257 1.564
H -2.609 -0.270 0.629
H -1.562 -1.730 -1.125
H 0.686 -1.284 -1.628
H 2.171 -0.916 0.364
H 0.894 -0.006 1.177
H 0.561 2.227 0.521
H 1.368 2.782 -0.963
H 0.005 1.647 -1.065

Bonds of each atom but hydrogen, with their lengths:
C1: C2 1.495, H7 1.091, H8 1.087, H9 1.091
C2: C1 1.495, C3 1.336, H10 1.085
C3: C2 1.336, C4 1.498, H11 1.084
C4: C3 1.498, O5 1.419, H12 1.090, H13 1.093
O5: C4 1.419, C6 1.410
C6: O5 1.410, H14 1.095, H15 1.086, H16 1.093

Double bond: C2=C3

SMILES: C/C=C\COC


24
C9H14O
C 0.631 -4.188 -0.761
C -0.257 -3.031 -0.835
C -0.994 -2.078 -0.894
C -1.881 -0.919 -0.936
C -1.496 0.206 0.022
O -2.360 0.849 0.571
C -0.023 0.470 0.218
C 0.294 1.796 0.895
C -0.046 2.970 -0.015
C 1.760 1.837 1.303
H 1.568 -3.923 -0.278
H 0.858 -4.566 -1.757
H 0.168 -4.991 -0.190
H -1.869 -0.485 -1.941
H -2.909 -1.199 -0.717
H 0.363 -0.371 0.802
H 0.477 0.395 -0.754
H -0.326 1.865 1.791
H 0.173 3.916 0.479
H 0.550 2.926 -0.929
H -1.099 2.968 -0.287
H 2.009 1.022 1.983
H 2.406 1.752 0.427
H 1.999 2.777 1.800

Bonds of each atom but hydrogen, with their lengths:
C1: C2 1.460, H11 1.087, H12 1.089, H13 1.089
C2: C1 1.460, C3 1.206
C3: C2 1.206, C4 1.460
C4: C3 1.460, C5 1.527, H14 1.095, H15 1.088
C5: C4 1.527, O6 1.209, C7 1.509
O6: C5 1.209
C7: C5 1.509, C8 1.522, H16 1.094, H17 1.096
C8: C7 1.522, C9 1.524, C10 1.522, H18 1.092
C9: C8 1.524, H19 1.089, H20 1.092, H21 1.088
C10: C8 1.522, H22 1.090, H23 1.092, H24 1.090

Double bond: C5=O6
Triple bond: C2#C3

SMILES: CC#CCC(=O)CC(C)C


22
C7H11NO3
C 0.059 1.078 -2.340
O 0.876 2.255 -2.289
C 1.372 2.645 -1.117
N 1.246 2.164 0.046
C 0.405 1.173 0.523
O -0.801 1.297 0.594
C 1.135 -0.018 1.106
C 0.159 -1.062 1.607
C -0.649 -1.674 0.482
C -1.977 -2.267 0.856
O -0.234 -1.689 -0.658
H 0.566 0.233 -1.880
H -0.093 0.884 -3.396
H -0.888 1.253 -1.839
H 2.006 3.511 -1.263
H 1.775 0.346 1.910
H 1.791 -0.429 0.340
H 0.694 -1.880 2.097
H -0.521 -0.636 2.343
H -2.380 -2.845 0.031
H -2.657 -1.450 1.100
H -1.883 -2.888 1.747

Bonds of each atom but hydrogen, with their lengths:
C1: O2 1.434, H12 1.088, H13 1.084, H14 1.086
O2: C1 1.434, C3 1.331
C3: O2 1.331, N4 1.265, H15 1.083
N4: C3 1.265, C5 1.385
C5: N4 1.385, O6 1.214, C7 1.514
O6: C5 1.214
C7: C5 1.514, C8 1.514, H16 1.090, H17 1.089
C8: C7 1.514, C9 1.514, H18 1.093, H19 1.089
C9: C8 1.514, C10 1.502, O11 1.213
C10: C9 1.502, H20 1.085, H21 1.091, H22 1.090
O11: C9 1.213

Double bonds: C3=N4, C5=O6, C9=O11

SMILES: CO/C=N\C(=O)CCC(C)=O